# Electron affinities of radicals, computed (gas phase, 298.15 K, ±0.5 kcal/mol)

radical: anion, electron affinity (kcal/mol)
[O]S(=O)(=O)OCCCl: O=S(=O)([O-])OCCCl, 117.0
[O]S(=O)(=O)OCCO: O=S(=O)([O-])OCCO, 117.8
[O]S(=O)(=O)OCO: O=S(=O)([O-])OCO, 118.1
[O]S(=O)(=O)OCOC(F)(F)F: O=S(=O)([O-])OCOC(F)(F)F, 120.5
[O]S(=O)(=O)OCc1ccc(Cl)cc1: O=S(=O)([O-])OCc1ccc(Cl)cc1, 116.3
[O]S(=O)(=O)OCc1ccccc1: O=S(=O)([O-])OCc1ccccc1, 112.5
[O]S(=O)(=O)OCc1ccco1: O=S(=O)([O-])OCc1ccco1, 112.5
[O]S(=O)(=O)OCc1cccs1: O=S(=O)([O-])OCc1cccs1, 113.1